Vibrations (calculated, isolated molecules, harmonic):

**COC[C@H]1N[C@H]1CC(C)=O, C7H13NO2**

Vibrational wavenumbers, cm⁻¹: 36, 39, 58, 90, 115, 138, 168, 228, 261, 331, 393, 404, 451, 476, 550, 597, 794, 840, 859, 879, 950, 972, 984, 1012, 1033, 1055, 1073, 1149, 1174, 1183, 1186, 1200, 1226, 1235, 1263, 1283, 1289, 1345, 1387, 1398, 1441, 1453, 1474, 1481, 1487, 1500, 1509, 1518, 1532, 1778, 2987, 2995, 3032, 3036, 3044, 3049, 3093, 3114, 3141, 3152, 3163, 3173, 3535
Zero-point energy: 124.1 kcal/mol
Entropy at 298.15 K (vibrations below 60 cm^-1 counted as 60): 451.2 J/(mol K)
Rotational constants (GHz): 2.301, 0.652, 0.546

**COC[C@H]1N[C@@H]1CC(C)=O, C7H13NO2**

Vibrational wavenumbers, cm⁻¹: 40, 58, 78, 98, 106, 170, 206, 222, 242, 304, 361, 378, 450, 527, 605, 637, 769, 823, 882, 902, 922, 990, 1002, 1029, 1066, 1080, 1112, 1137, 1167, 1177, 1186, 1195, 1239, 1256, 1280, 1285, 1295, 1318, 1379, 1396, 1425, 1468, 1480, 1483, 1485, 1498, 1501, 1512, 1527, 1772, 2977, 3001, 3012, 3039, 3056, 3059, 3111, 3119, 3144, 3147, 3164, 3170, 3499
Zero-point energy: 124.4 kcal/mol
Entropy at 298.15 K (vibrations below 60 cm^-1 counted as 60): 446.2 J/(mol K)
Rotational constants (GHz): 3.057, 0.566, 0.540

**C#C[C@H](N)CN, C4H8N2**

Vibrational wavenumbers, cm⁻¹: 123, 171, 224, 264, 303, 345, 422, 547, 648, 652, 669, 813, 861, 913, 948, 1023, 1068, 1147, 1203, 1214, 1348, 1357, 1395, 1427, 1506, 1649, 1655, 2157, 3012, 3059, 3103, 3461, 3495, 3511, 3586, 3603
Zero-point energy: 75.6 kcal/mol
Entropy at 298.15 K (vibrations below 60 cm^-1 counted as 60): 339.3 J/(mol K)
Rotational constants (GHz): 4.755, 2.962, 2.244

**C=CC(C=C)OC/C=C/B(O)O, C8H13BO3**

Vibrational wavenumbers, cm⁻¹: 18, 31, 49, 74, 84, 103, 134, 163, 178, 242, 313, 325, 340, 397, 430, 464, 499, 544, 573, 602, 647, 677, 702, 810, 832, 907, 949, 952, 988, 1000, 1012, 1015, 1018, 1022, 1038, 1040, 1113, 1125, 1162, 1170, 1234, 1282, 1302, 1311, 1324, 1326, 1352, 1387, 1414, 1435, 1450, 1459, 1516, 1687, 1694, 1704, 2971, 2992, 3033, 3119, 3139, 3141, 3158, 3161, 3171, 3236, 3258, 3856, 3893
Zero-point energy: 128.3 kcal/mol
Entropy at 298.15 K (vibrations below 60 cm^-1 counted as 60): 497.6 J/(mol K)
Rotational constants (GHz): 1.808, 0.318, 0.289

**N#Cc1ccc(/C=C/CCc2ccccc2)cc1, C17H15N**

Vibrational wavenumbers, cm⁻¹: 14, 20, 29, 50, 79, 99, 129, 142, 184, 251, 290, 302, 351, 398, 407, 408, 411, 479, 503, 518, 551, 556, 578, 629, 655, 711, 730, 736, 764, 778, 818, 847, 851, 858, 876, 891, 921, 962, 974, 986, 989, 991, 1004, 1019, 1021, 1038, 1050, 1067, 1111, 1129, 1171, 1187, 1197, 1199, 1219, 1225, 1236, 1239, 1304, 1321, 1330, 1335, 1344, 1362, 1371, 1376, 1442, 1487, 1490, 1495, 1533, 1546, 1603, 1632, 1654, 1656, 1704, 2278, 3036, 3039, 3083, 3092, 3138, 3146, 3164, 3172, 3184, 3185, 3194, 3194, 3207, 3209, 3210
Zero-point energy: 169.2 kcal/mol
Entropy at 298.15 K (vibrations below 60 cm^-1 counted as 60): 532.2 J/(mol K)
Rotational constants (GHz): 0.834, 0.195, 0.171

**N#Cc1ccc(/C=C\CCc2ccccc2)cc1, C17H15N**

Vibrational wavenumbers, cm⁻¹: 24, 42, 52, 66, 81, 113, 135, 171, 188, 253, 291, 333, 352, 390, 408, 409, 426, 490, 526, 545, 554, 577, 609, 628, 656, 704, 709, 733, 758, 771, 783, 822, 852, 857, 864, 882, 919, 962, 975, 986, 991, 997, 1004, 1017, 1022, 1040, 1045, 1050, 1104, 1127, 1167, 1175, 1197, 1199, 1215, 1224, 1228, 1236, 1276, 1316, 1329, 1336, 1349, 1364, 1370, 1429, 1443, 1486, 1491, 1497, 1533, 1545, 1600, 1632, 1653, 1657, 1695, 2278, 3038, 3053, 3085, 3117, 3140, 3161, 3164, 3170, 3183, 3189, 3192, 3192, 3204, 3208, 3210
Zero-point energy: 169.4 kcal/mol
Entropy at 298.15 K (vibrations below 60 cm^-1 counted as 60): 523.3 J/(mol K)
Rotational constants (GHz): 0.646, 0.354, 0.283